Acidities, computed (gas phase, 298.15 K, ±0.02 eV):

C=Cc1cc(-c2ccccc2)ccc1C(=O)O

ion formed: atom, deprotonation enthalpy (eV)
- C=Cc1cc(-c2ccccc2)ccc1C(=O)[O-]: O, 14.599

c1cc(CCCC2CCCN2)ncn1

- c1cc(CCCC2CCC[N-]2)ncn1: N, 16.362

OC(CBr)CC(F)(F)F

- [O-]C(CBr)CC(F)(F)F: O, 15.446

CC(=O)CCOC(=N)C[SiH3]

- CC(=O)[CH-]COC(=N)C[SiH3]: C, 15.421
- [CH2-]C(=O)CCOC(=N)C[SiH3]: C, 15.550

O=CCN=CCCO

- O=C[CH-]N=CCCO: C, 14.925
- O=CCN=CCC[O-]: O, 15.954